Reaction enthalpies from bond strengths, computed (gas phase, 298.15 K, bond dissociation enthalpies in kJ/mol, ±2 kJ/mol)

CSCC#CCC(C)=O + CCl -> CSC + CC(=O)CC#CCCl; broken S-C in CSCC#CCC(C)=O 256, C-Cl in CCl 350; formed S-C in CSC 304, C-Cl in CC(=O)CC#CCCl 293; ΔH 606 - 597 = 9 kJ/mol